Reaction enthalpies from bond strengths, calculated (isolated molecules, 298.15 K, bond dissociation enthalpies in kJ/mol, machine-learned potential, ±2 kJ/mol)

CN(C)CC(N)(C#N)c1ccccc1 + hydrogen fluoride (F) -> CN(C)CC(N)(C#N)c1ccc(F)cc1 + hydrogen ([H][H])
Broken: C-H in CN(C)CC(N)(C#N)c1ccccc1 472.7, F-H in hydrogen fluoride (F) 570.3
Formed: C-F in CN(C)CC(N)(C#N)c1ccc(F)cc1 529.9, H-H in hydrogen ([H][H]) 435.4
ΔH = 1043.0 - 965.3 = 77.7 kJ/mol

NCN1C=CCC1 + methane (C) -> CCN1C=CCC1 + ammonia (N)
Broken: C-N in NCN1C=CCC1 332.2, C-H in methane (C) 438.0
Formed: C-C in CCN1C=CCC1 338.4, N-H in ammonia (N) 448.6
ΔH = 770.2 - 787.0 = -16.8 kJ/mol

Oc1ccc(C2CC2)cn1 + ammonia (N) -> hydroxylamine (NO) + 3-cyclopropylpyridine (c1cncc(C2CC2)c1)
Broken: O-C in Oc1ccc(C2CC2)cn1 477.8, N-H in ammonia (N) 448.6
Formed: O-N in hydroxylamine (NO) 265.9, C-H in 3-cyclopropylpyridine (c1cncc(C2CC2)c1) 450.2
ΔH = 926.4 - 716.1 = 210.3 kJ/mol

CC(=O)Oc1cccc(NC(=O)CC=O)c1 + hydrogen chloride (Cl) -> O=CCC(=O)Nc1cccc(OC(=O)CCl)c1 + hydrogen ([H][H])
Broken: C-H in CC(=O)Oc1cccc(NC(=O)CC=O)c1 412.4, Cl-H in hydrogen chloride (Cl) 431.1
Formed: C-Cl in O=CCC(=O)Nc1cccc(OC(=O)CCl)c1 318.6, H-H in hydrogen ([H][H]) 435.4
ΔH = 843.5 - 754.0 = 89.5 kJ/mol